Computed positions (Å) and forces (eV/Å, ±0.009), one bond to hydrogen stretched or pressed. Atoms in the order of the SMILES, hydrogens last

| molecule | bond | relaxed length (Å) | length (Å) | force on H, away from its neighbour (eV/Å) | energy above the relaxed shape (eV) |
| --- | --- | --- | --- | --- | --- |
| CN(C)c1cccnc1C(=O)OO | C7–H22 | 1.08 | 1.30 | -4.17 | 0.56 |

CN(C)c1cccnc1C(=O)OO

23
positions, forces
C 2.39 -1.05 0.27 0.01 0.00 0.00
N 1.02 -0.66 0.50 -0.04 0.01 0.01
C 0.29 -1.50 1.43 0.01 -0.02 -0.01
C 0.37 0.08 -0.46 0.02 -0.01 0.00
C 0.92 0.27 -1.74 -0.07 0.02 0.05
C 0.21 0.96 -2.70 -0.04 0.11 -0.22
C -1.05 1.46 -2.40 -2.20 1.83 -2.30
N -1.59 1.33 -1.19 0.00 0.12 -0.36
C -0.89 0.69 -0.24 0.03 -0.03 -0.01
C -1.49 0.78 1.11 -0.04 0.01 0.04
O -0.89 1.04 2.14 -0.01 -0.01 -0.03
O -2.81 0.57 1.09 0.04 0.01 0.00
O -3.36 0.74 2.41 0.02 0.01 0.01
H 2.48 -1.87 -0.46 0.00 0.00 0.00
H 2.98 -0.20 -0.07 0.01 0.00 -0.01
H 2.81 -1.38 1.22 0.01 -0.01 0.00
H 0.70 -2.51 1.40 0.00 0.01 -0.01
H 0.34 -1.12 2.45 0.00 0.00 0.01
H -0.76 -1.57 1.14 0.00 0.00 0.00
H 1.89 -0.14 -1.98 0.01 0.00 -0.02
H 0.63 1.11 -3.69 -0.01 -0.01 0.02
H -1.76 2.10 -3.28 2.29 -2.05 2.82
H -2.55 0.96 2.91 -0.02 -0.01 -0.01